# Enthalpies of isomers (computed, isolated molecules, 298.15 K)

## C6H7F3O4 (±1 kJ/mol)

| isomer | relative enthalpy (kJ/mol) |
| --- | --- |
| O=C(/C=C(/O)CO)COC(F)(F)F | 24.5 |
| O=C(/C=C(\O)CO)COC(F)(F)F | 0.0 |

## C11H19N4O2P (±1.2 kJ/mol)

| isomer | relative enthalpy (kJ/mol) |
| --- | --- |
| C[C@@H]1C[C@@H](P(C)C)N[C@@H]1/C(Cc1ncon1)=N/O | 5.0 |
| C[C@@H]1C[C@H](P(C)C)N[C@@H]1/C(Cc1ncon1)=N/O | 1.9 |
| C[C@@H]1C[C@H](P(C)C)N[C@@H]1/C(Cc1ncon1)=N\O | 0.4 |
| C[C@@H]1C[C@H](P(C)C)N[C@H]1/C(Cc1ncon1)=N/O | 0.0 |

## C5H6BrFO2 (±0.8 kJ/mol)

| isomer | relative enthalpy (kJ/mol) |
| --- | --- |
| O=C(Br)/C=C\[C@@H](O)CF | 7.2 |
| O=C(Br)/C=C/[C@@H](O)CF | 0.0 |

## C10H14N4O3 (±3 kJ/mol)

| isomer | relative enthalpy (kJ/mol) |
| --- | --- |
| CC(=O)N[C@@H]1C[C@@H](/C=N/O)[C@H](C)c2nonc21 | 278.9 |
| COc1nc(CCOC(C)C)nc2onnc12 | 180.3 |
| COC(=O)n1nnnc1CC(=O)C1CCCC1 | 99.6 |
| NNc1nccnc1C(=O)O[C@@H]1CCCOC1 | 86.4 |
| COC(=O)N(C(=O)CN(C)C)c1ccncn1 | 10.8 |
| COCc1cc(C(N)=O)cc(C(N)=O)c1NN | 0.0 |

## C22H27NO (±1.4 kJ/mol)

| isomer | relative enthalpy (kJ/mol) |
| --- | --- |
| CCOCc1cc(/N=C\C2CCCC2)ccc1Cc1ccccc1 | 4.2 |
| CCOCc1cc(/N=C/C2CCCC2)ccc1Cc1ccccc1 | 0.0 |

## C7H12S (±0.8 kJ/mol)

| isomer | relative enthalpy (kJ/mol) |
| --- | --- |
| C=C[C@@H]1CC[C@@H](S)C1 | 1.1 |
| C=C[C@@H]1CC[C@H](S)C1 | 0.0 |